Reaction enthalpies from bond strengths (computed, gas phase, 298.15 K, bond dissociation enthalpies in kJ/mol, ±3 kJ/mol)

COC(=O)c1ccccc1Cc1ccccc1 + water (O) -> COC(=O)c1ccccc1C(O)c1ccccc1 + hydrogen ([H][H])
Broken: C-H in COC(=O)c1ccccc1Cc1ccccc1 356.6, O-H in water (O) 496.4
Formed: C-O in COC(=O)c1ccccc1C(O)c1ccccc1 342.0, H-H in hydrogen ([H][H]) 435.4
ΔH = 853.0 - 777.4 = 75.6 kJ/mol